**Reaction thermochemistry (calculated, isolated molecules, 298.15 K, from a machine-learned potential, ±0.02 eV)**

reaction,type,reaction enthalpy (eV),ΔG (eV)
NC1C2CCCC12 + hydrogen ([H][H]) → aminomethylcyclopentane (NCC1CCCC1),opening of the three-membered ring with hydrogen,-1.369,-1.061
Nc1ccc(C2C3CCCC32)cc1 + chlorine (ClCl) → Nc1ccc(C2C3CCCC32)c(Cl)c1 + hydrogen chloride (Cl),chlorination of the aromatic ring,-1.156,-1.143
O=C(O)C1C2CCCC21 + hydrogen ([H][H]) → carboxycyclohexane (O=C(O)C1CCCCC1),opening of the three-membered ring with hydrogen,-1.524,-1.151